Conformers, computed (gas phase, atoms numbered as in the SMILES, hydrogens last, ±0.1 kcal/mol):

C=C(C)[C@@H]1C=C[C@@H]([N+](=O)[O-])C=C1

conformer: shape | ΔE (kcal/mol)
1: C1-C2-C4-C5 -117°; C6-C7-N8-O9 -119° | 0.00
2: C1-C2-C4-C5 24°; C6-C7-N8-O9 73° | 0.86

C=C(C)[C@@H]1C=C[C@@H]([SiH3])C=C1

1: C1-C2-C4-C5 -118° | 0.00
2: C1-C2-C4-C5 60° | 1.95